Calculated conformers (gas phase, atoms numbered as in the SMILES, hydrogens last, ±0.1 kcal/mol)

**OB(O)[C@H]1O[C@@H]1c1ccco1**

| conformer | shape | relative energy (kcal/mol) |
| --- | --- | --- |
| 1 | H12-O1-B2-O3 1°; O1-B2-O3-H13 -175°; O1-B2-C4-O5 174°; O5-C6-C7-C8 130°; hydrogen bond O3-H···O5 2.23 Å | 0.00 |
| 2 | H12-O1-B2-O3 -176°; O1-B2-O3-H13 1°; O1-B2-C4-O5 -7°; O5-C6-C7-C8 -10°; hydrogen bond O1-H···O5 2.26 Å | 0.58 |
| 3 | H12-O1-B2-O3 -176°; O1-B2-O3-H13 0°; O1-B2-C4-O5 -6°; O5-C6-C7-C8 -80°; hydrogen bond O1-H···O5 2.25 Å | 0.77 |
| 4 | H12-O1-B2-O3 -176°; O1-B2-O3-H13 -179°; O1-B2-C4-O5 -5°; O5-C6-C7-C8 -76°; hydrogen bond O1-H···O5 2.24 Å | 3.26 |

**O[C@H]1O[C@@H]1C1CC1**

| conformer | shape | relative energy (kcal/mol) |
| --- | --- | --- |
| 1 | H8-O1-C2-O3 -40°; O3-C4-C5-C6 47° | 0.00 |
| 2 | H8-O1-C2-O3 83°; O3-C4-C5-C6 46° | 0.40 |
| 3 | H8-O1-C2-O3 -38°; O3-C4-C5-C6 97° | 0.66 |
| 4 | H8-O1-C2-O3 -39°; O3-C4-C5-C6 -140° | 1.26 |
| 5 | H8-O1-C2-O3 82°; O3-C4-C5-C6 -64° | 1.66 |

**O[C@H]1O[C@@H]1CCl**

| conformer | shape | relative energy (kcal/mol) |
| --- | --- | --- |
| 1 | H7-O1-C2-O3 -40°; O3-C4-C5-Cl6 -165° | 0.00 |
| 2 | H7-O1-C2-O3 84°; O3-C4-C5-Cl6 -164° | 0.27 |
| 3 | H7-O1-C2-O3 88°; O3-C4-C5-Cl6 -52° | 0.87 |

**O[C@H]1O[C@H]1Oc1ccccc1**

| conformer | shape | relative energy (kcal/mol) |
| --- | --- | --- |
| 1 | H12-O1-C2-O3 -57°; O3-C4-O5-C6 -84°; C4-O5-C6-C7 19° | 0.00 |
| 2 | H12-O1-C2-O3 -54°; O3-C4-O5-C6 174°; C4-O5-C6-C7 -22° | 2.21 |

**O[C@H]1O[C@@H]1Oc1ccccc1**

| conformer | shape | relative energy (kcal/mol) |
| --- | --- | --- |
| 1 | H12-O1-C2-O3 -38°; O3-C4-O5-C6 85°; C4-O5-C6-C7 161° | 0.00 |
| 2 | H12-O1-C2-O3 87°; O3-C4-O5-C6 86°; C4-O5-C6-C7 160° | 0.10 |
| 3 | H12-O1-C2-O3 85°; O3-C4-O5-C6 -166°; C4-O5-C6-C7 -169° | 1.91 |

**OC[C@H]1O[C@H]1[C@H]1CO1**

| conformer | shape | relative energy (kcal/mol) |
| --- | --- | --- |
| 1 | H9-O1-C2-C3 -67°; O1-C2-C3-O4 78°; O4-C5-C6-C7 -34° | 0.00 |
| 2 | H9-O1-C2-C3 84°; O1-C2-C3-O4 -131°; O4-C5-C6-C7 -21°; hydrogen bond O1-H···O8 2.12 Å | 0.08 |
| 3 | H9-O1-C2-C3 -62°; O1-C2-C3-O4 5°; O4-C5-C6-C7 -32°; hydrogen bond O1-H···O8 1.95 Å | 0.96 |
| 4 | H9-O1-C2-C3 -168°; O1-C2-C3-O4 95°; O4-C5-C6-C7 -30° | 1.46 |